Computed bond strengths of COC(c1ccccc1)S(C)=O (gas phase, 298.15 K, some bonds left out, machine-learned potential, ±2 kJ/mol)

bond: radicals formed | bond dissociation enthalpy (kJ/mol)
C-H: COC(c1[c]cccc1)S(C)=O + [H] | 478
C-H: COC(c1cc[c]cc1)S(C)=O + [H] | 473
C-H: COC(c1c[c]ccc1)S(C)=O + [H] | 471
C-H: [CH2]S(=O)C(OC)c1ccccc1 + [H] | 423
C-C: CO[CH]S(C)=O + [c]1ccccc1 | 421
C-H: [CH2]OC(c1ccccc1)S(C)=O + [H] | 408
C-H: CO[C](c1ccccc1)S(C)=O + [H] | 372
C-O: C[O] + CS(=O)[CH]c1ccccc1 | 319
C-S: COC([S]=O)c1ccccc1 + [CH3] | 233
C-S: CO[CH]c1ccccc1 + C[S]=O | 163